A molecule relaxed and distorted: computed positions (pm); atoms in the order of the SMILES, hydrogens last

# CC(=O)CCC(=O)C(=O)CC(F)(F)F

Relaxed:
Positions:
C1 217.4 -222.6 160.2
C2 125.8 -146.0 69.2
O3 34.6 -77.9 111.8
C4 152.0 -155.0 -79.5
C5 37.3 -94.8 -159.3
C6 15.8 47.8 -115.1
O7 103.3 131.4 -117.3
C8 -124.8 86.9 -68.8
O9 -221.1 26.0 -108.2
C10 -128.9 205.4 24.3
C11 -267.7 253.8 56.1
F12 -340.8 161.5 118.5
F13 -261.5 360.7 137.0
F14 -333.9 291.4 -53.6
H15 201.9 -329.5 145.1
H16 197.1 -197.0 263.6
H17 321.4 -201.3 135.6
H18 170.2 -258.9 -107.3
H19 244.8 -100.6 -99.3
H20 -54.5 -151.4 -145.9
H21 62.2 -93.8 -265.5
H22 -71.6 287.2 -18.9
H23 -79.3 177.0 117.2

39 zJ higher:
Positions:
C1 217.4 -222.6 160.2
C2 125.8 -146.0 69.2
O3 34.6 -77.9 111.8
C4 152.0 -155.0 -79.5
C5 37.3 -94.8 -159.3
C6 15.8 47.8 -115.1
O7 103.3 131.4 -117.3
C8 -124.8 86.9 -68.8
O9 -221.1 26.0 -108.2
C10 -124.3 212.0 20.9
C11 -267.7 253.8 56.1
F12 -340.8 161.5 118.5
F13 -261.5 360.7 137.0
F14 -333.9 291.4 -53.6
H15 201.9 -329.5 145.1
H16 197.1 -197.0 263.6
H17 321.4 -201.3 135.6
H18 170.2 -258.9 -107.3
H19 244.8 -100.6 -99.3
H20 -54.5 -151.4 -145.9
H21 62.2 -93.8 -265.5
H22 -71.6 287.2 -18.9
H23 -79.3 177.0 117.2